**Acidities, calculated (isolated molecules, 298.15 K, machine-learned potential, ±0.02 eV)**

**NCCc1cccc(CN)c1**

ion formed	atom	deprotonation enthalpy (eV)
[NH-]Cc1cccc(CCN)c1	N	16.904
[NH-]CCc1cccc(CN)c1	N	16.933

**CC(=O)Oc1cccc(OCBr)c1**

ion formed	atom	deprotonation enthalpy (eV)
[CH2-]C(=O)Oc1cccc(OCBr)c1	C	15.541

**C=Cc1nc2ccc(Cl)cc2[nH]1**

ion formed	atom	deprotonation enthalpy (eV)
C=Cc1nc2ccc(Cl)cc2[n-]1	N	14.442